Conformers of C=C[C@H](CN)C[C@H](C=C)C(C)(C)C (calculated, gas phase, atoms numbered as in the SMILES, hydrogens last, ±0.1 kcal/mol)

conformer: shape | relative energy (kcal/mol)
1: C1-C2-C3-C4 -116°; C2-C3-C4-N5 174°; C3-C4-N5-H20 174°; C2-C3-C6-C7 -67°; C3-C6-C7-C8 -67° | 0.00
2: C1-C2-C3-C4 -111°; C2-C3-C4-N5 65°; C3-C4-N5-H20 -177°; C2-C3-C6-C7 -63°; C3-C6-C7-C8 -69° | 0.61
3: C1-C2-C3-C4 -120°; C2-C3-C4-N5 171°; C3-C4-N5-H20 171°; C2-C3-C6-C7 -74°; C3-C6-C7-C8 -72° | 0.70
4: C1-C2-C3-C4 -125°; C2-C3-C4-N5 -66°; C3-C4-N5-H20 158°; C2-C3-C6-C7 -176°; C3-C6-C7-C8 -103° | 1.81
5: C1-C2-C3-C4 15°; C2-C3-C4-N5 169°; C3-C4-N5-H20 -55°; C2-C3-C6-C7 -64°; C3-C6-C7-C8 -66° | 2.03